## Acidities (computed, isolated molecules, 298.15 K, machine-learned potential, ±0.5 kcal/mol)

### OCN1CCOC(Cl)C1

ion formed: atom, deprotonation enthalpy (kcal/mol)
- [O-]CN1CCOC(Cl)C1: O, 362.3

### OCN1CCOC(O)C1

- [O-]C1CN(CO)CCO1: O, 348.1
- [O-]CN1CCOC(O)C1: O, 361.4

### OCN1CCOC(c2ccccc2)C1

- [O-]CN1CCOC(c2ccccc2)C1: O, 365.0

### OCN1CCOCC1

- [O-]CN1CCOCC1: O, 367.8

### ON1CCOC(Br)C1

- [O-]N1CCOC(Br)C1: O, 362.8

### ON1CCOC(Cc2ccccc2)C1

- [O-]N1CCOC(Cc2ccccc2)C1: O, 370.3

### ON1CCOC(F)C1

- [O-]N1CCOC(F)C1: O, 365.5

### ON1CCOC(S)C1

- ON1CCOC([S-])C1: S, 340.2
- [O-]N1CCOC(S)C1: O, 365.0